Isomers of C8H13NO2S (calculated, isolated molecules, 298.15 K, ±0.2 kcal/mol)

isomer: enthalpy above the lowest of these (kcal/mol)
- CC(=O)N[C@H]1C[C@H](S)CCC1=O: 0.0
- CC(=O)N[C@H]1C[C@@H](S)CCC1=O: 0.0